## Conformers (computed, isolated molecules, atoms numbered as in the SMILES, hydrogens last, from a machine-learned potential, ±0.004 eV)

### NCc1ccc(C2CC2)o1

conformer	shape	ΔE (eV)
1	H11-N1-C2-C3 -60°; N1-C2-C3-C4 -113°; C5-C6-C7-C8 89°	0.000
2	H11-N1-C2-C3 56°; N1-C2-C3-C4 -112°; C5-C6-C7-C8 -91°	0.001
3	H11-N1-C2-C3 -61°; N1-C2-C3-C4 -113°; C5-C6-C7-C8 36°	0.040
4	H11-N1-C2-C3 -67°; N1-C2-C3-C4 -13°; C5-C6-C7-C8 -91°	0.049
5	H11-N1-C2-C3 -175°; N1-C2-C3-C4 13°; C5-C6-C7-C8 -151°	0.110

### Fc1ccc([C@H]2CCN2)cc1

conformer	shape	ΔE (eV)
1	C4-C5-C6-C7 102°	0.000
2	C4-C5-C6-C7 26°	0.143

### O=C(CCCl)C[C@H](O)CO

conformer	shape	ΔE (eV)
1	O1-C2-C3-C4 6°; C2-C3-C4-Cl5 -179°; O1-C2-C6-C7 11°; C2-C6-C7-O8 -64°; C6-C7-O8-H18 66°; hydrogen bond O8-H···O1 2.11 Å; hydrogen bond O10-H···O8 2.26 Å	0.000
2	O1-C2-C3-C4 -56°; C2-C3-C4-Cl5 -66°; O1-C2-C6-C7 3°; C2-C6-C7-O8 -61°; C6-C7-O8-H18 68°; hydrogen bond O8-H···O1 2.15 Å; hydrogen bond O10-H···O8 2.25 Å	0.003
3	O1-C2-C3-C4 5°; C2-C3-C4-Cl5 -177°; O1-C2-C6-C7 -59°; C2-C6-C7-O8 55°; C6-C7-O8-H18 -22°; hydrogen bond O8-H···O1 1.93 Å	0.011
4	O1-C2-C3-C4 -17°; C2-C3-C4-Cl5 -71°; O1-C2-C6-C7 83°; C2-C6-C7-O8 59°; C6-C7-O8-H18 -97°; hydrogen bond O8-H···O10 2.11 Å; hydrogen bond O10-H···O1 2.08 Å	0.050
5	O1-C2-C3-C4 -5°; C2-C3-C4-Cl5 -179°; O1-C2-C6-C7 -18°; C2-C6-C7-O8 57°; C6-C7-O8-H18 -52°; hydrogen bond O8-H···O1 1.99 Å; hydrogen bond O10-H···O8 2.25 Å	0.059

### CC(=O)OC/C(N)=N\O

conformer	shape	ΔE (eV)
1	C1-C2-O4-C5 179°; C2-O4-C5-C6 74°; O4-C5-C6-N7 -108°; C5-C6-N7-H15 174°; C6-N8-O9-H17 177°; hydrogen bond N7-H···O3 2.21 Å	0.000
2	C1-C2-O4-C5 -178°; C2-O4-C5-C6 -87°; O4-C5-C6-N7 44°; C5-C6-N7-H15 170°; C6-N8-O9-H17 176°; hydrogen bond N7-H···O3 2.18 Å	0.017
3	C1-C2-O4-C5 -179°; C2-O4-C5-C6 175°; O4-C5-C6-N7 -22°; C5-C6-N7-H15 36°; C6-N8-O9-H17 -178°	0.034
4	C1-C2-O4-C5 178°; C2-O4-C5-C6 -90°; O4-C5-C6-N7 1°; C5-C6-N7-H15 -39°; C6-N8-O9-H17 -178°	0.055

### N#CCSCCl

conformer	shape	ΔE (eV)
1	C2-C3-S4-C5 60°; C3-S4-C5-Cl6 65°	0.000
2	C2-C3-S4-C5 -180°; C3-S4-C5-Cl6 -66°	0.093
3	C2-C3-S4-C5 88°; C3-S4-C5-Cl6 -68°	0.126
4	C2-C3-S4-C5 59°; C3-S4-C5-Cl6 178°	0.152
5	C2-C3-S4-C5 -180°; C3-S4-C5-Cl6 180°	0.242

### C=CCC(=O)/C=C\S

conformer	shape	ΔE (eV)
1	C1-C2-C3-C4 -117°; C2-C3-C4-O5 -107°; C3-C4-C6-C7 179°; C6-C7-S8-H16 0°	0.000
2	C1-C2-C3-C4 129°; C2-C3-C4-O5 6°; C3-C4-C6-C7 180°; C6-C7-S8-H16 0°	0.005
3	C1-C2-C3-C4 12°; C2-C3-C4-O5 -102°; C3-C4-C6-C7 -178°; C6-C7-S8-H16 0°	0.034